Reaction enthalpies from bond strengths, computed (isolated molecules, 298.15 K, bond dissociation enthalpies in kcal/mol, machine-learned potential, ±0.5 kcal/mol):

CC(=O)C(=O)C=O + F (hydrogen fluoride) → CC(=O)C(=O)F + C=O (formaldehyde)
Broken: C-C in CC(=O)C(=O)C=O 67.1, F-H in F (hydrogen fluoride) 136.3
Formed: C-F in CC(=O)C(=O)F 116.2, C-H in C=O (formaldehyde) 88.1
ΔH = 203.4 - 204.3 = -0.9 kcal/mol

CC(=O)C(=O)CC#N + OO (hydrogen peroxide) → N#CO + CC(=O)C(=O)CO
Broken: C-C in CC(=O)C(=O)CC#N 109.9, O-O in OO (hydrogen peroxide) 50.1
Formed: C-O in N#CO 117.6, C-O in CC(=O)C(=O)CO 87.5
ΔH = 160.0 - 205.1 = -45.1 kcal/mol

CC(=O)C(=O)[N+](=O)[O-] + N (ammonia) → CN (methylamine) + O=CC(=O)[N+](=O)[O-]
Broken: C-C in CC(=O)C(=O)[N+](=O)[O-] 79.9, N-H in N (ammonia) 107.2
Formed: C-N in CN (methylamine) 84.2, C-H in O=CC(=O)[N+](=O)[O-] 81.1
ΔH = 187.1 - 165.3 = 21.8 kcal/mol

CC(C)(C)C(=O)C=O + O (water) → CC(C)(C)O (tert-butanol) + O=CC=O (glyoxal)
Broken: C-C in CC(C)(C)C(=O)C=O 79.4, O-H in O (water) 118.6
Formed: C-O in CC(C)(C)O (tert-butanol) 96.1, C-H in O=CC=O (glyoxal) 87.6
ΔH = 198.0 - 183.7 = 14.3 kcal/mol

CC(C)C(=O)C(=O)Br + C (methane) → CC (ethane) + CCC(=O)C(=O)Br
Broken: C-C in CC(C)C(=O)C(=O)Br 78.5, C-H in C (methane) 104.7
Formed: C-C in CC (ethane) 90.0, C-H in CCC(=O)C(=O)Br 89.6
ΔH = 183.2 - 179.6 = 3.6 kcal/mol